Isomers of C11H14OS (calculated, gas phase, 298.15 K, ±1 kJ/mol)

isomer,ΔH relative to the lowest isomer listed (kJ/mol)
O[C@H](/C=C/C1CCC1)c1cccs1,0
O[C@H](/C=C\C1CCC1)c1cccs1,8